A relaxed molecule: calculated positions (Å); atoms in the order of the SMILES, hydrogens last

NCc1ccn[nH]1

atom x y z
N1 -1.633 -1.104 -0.906
C2 -0.191 -1.184 -0.676
C3 0.275 0.041 0.039
C4 1.312 0.281 0.914
C5 1.240 1.662 1.181
N6 0.234 2.240 0.533
N7 -0.329 1.232 -0.157
H8 -1.929 -1.835 -1.537
H9 -2.135 -1.240 -0.039
H10 0.129 -2.063 -0.109
H11 0.293 -1.239 -1.653
H12 2.013 -0.437 1.302
H13 1.868 2.257 1.822
H14 -1.151 1.387 -0.713

Bonds of each atom but hydrogen, with their lengths:
N1: C2 1.462, H8 1.010, H9 1.011
C2: N1 1.462, C3 1.493, H10 1.094, H11 1.092
C3: C2 1.493, C4 1.378, N7 1.350
C4: C3 1.378, C5 1.408, H12 1.076
C5: C4 1.408, N6 1.329, H13 1.077
N6: C5 1.329, N7 1.345
N7: C3 1.350, N6 1.345, H14 1.004

Aromatic bonds: C3:C4, C3:N7, C4:C5, C5:N6, N6:N7

Angles: N1–C2–C3 110°, C2–C3–C4 133°, C2–C3–N7 121°, C4–C3–N7 106°, C3–C4–C5 105°, C4–C5–N6 112°, C5–N6–N7 104°, C3–N7–N6 114°